**Effects of one substituent, computed (isolated molecules, 298.15 K, machine-learned potential, ±2 kJ/mol)**

Bond dissociation enthalpy:

substituent,molecule,product,bond dissociation enthalpy (kJ/mol)
cyano,CC(=O)NCCc1cccc(C#N)c1,CC(=O)N[CH]Cc1cccc(C#N)c1 + [H],400
carboxy,CC(=O)NCCc1cccc(C(=O)O)c1,CC(=O)N[CH]Cc1cccc(C(=O)O)c1 + [H],392
acetamido,CC(=O)NCCc1cccc(NC(C)=O)c1,CC(=O)N[CH]Cc1cccc(NC(C)=O)c1 + [H],398
mercapto,CC(=O)NCCc1cccc(S)c1,CC(=O)N[CH]Cc1cccc(S)c1 + [H],392
cyclopropyl,CC(=O)NCCc1cccc(C2CC2)c1,CC(=O)N[CH]Cc1cccc(C2CC2)c1 + [H],397
tert-butyl,CC(=O)NCCc1cccc(C(C)(C)C)c1,CC(=O)N[CH]Cc1cccc(C(C)(C)C)c1 + [H],393
isopropyl,CC(=O)NCCc1cccc(C(C)C)c1,CC(=O)N[CH]Cc1cccc(C(C)C)c1 + [H],392
dimethylamino,CC(=O)NCCc1cccc(N(C)C)c1,CC(=O)N[CH]Cc1cccc(N(C)C)c1 + [H],391
ethyl,CCc1cccc(CCNC(C)=O)c1,CCc1cccc(C[CH]NC(C)=O)c1 + [H],391
bromo,CC(=O)NCCc1cccc(Br)c1,CC(=O)N[CH]Cc1cccc(Br)c1 + [H],393
phenyl,CC(=O)NCCc1cccc(-c2ccccc2)c1,CC(=O)N[CH]Cc1cccc(-c2ccccc2)c1 + [H],392
methoxy,COc1cccc(CCNC(C)=O)c1,COc1cccc(C[CH]NC(C)=O)c1 + [H],391
methylsulfonyl,CC(=O)NCCc1cccc(S(C)(=O)=O)c1,CC(=O)N[CH]Cc1cccc(S(C)(=O)=O)c1 + [H],398
methylthio,CSc1cccc(CCNC(C)=O)c1,CSc1cccc(C[CH]NC(C)=O)c1 + [H],392
amino,CC(=O)NCCc1cccc(N)c1,CC(=O)N[CH]Cc1cccc(N)c1 + [H],391
acetyl,CC(=O)NCCc1cccc(C(C)=O)c1,CC(=O)N[CH]Cc1cccc(C(C)=O)c1 + [H],394
chloro,CC(=O)NCCc1cccc(Cl)c1,CC(=O)N[CH]Cc1cccc(Cl)c1 + [H],393
hydroxymethyl,CC(=O)NCCc1cccc(CO)c1,CC(=O)N[CH]Cc1cccc(CO)c1 + [H],400
acetoxy,CC(=O)NCCc1cccc(OC(C)=O)c1,CC(=O)N[CH]Cc1cccc(OC(C)=O)c1 + [H],408
H,CC(=O)NCCc1ccccc1,CC(=O)N[CH]Cc1ccccc1 + [H],391

substituent,molecule,product,bond dissociation enthalpy (kJ/mol)
ethyl,CCc1cccc2cc(Cc3ccccc3)[nH]c12,CCc1cccc2c1[N]C(Cc1ccccc1)=C2 + [H],379
cyano,N#Cc1cccc2cc(Cc3ccccc3)[nH]c12,N#Cc1cccc2c1[N]C(Cc1ccccc1)=C2 + [H],397
hydroxy,Oc1cccc2cc(Cc3ccccc3)[nH]c12,Oc1cccc2c1[N]C(Cc1ccccc1)=C2 + [H],366
mercapto,Sc1cccc2cc(Cc3ccccc3)[nH]c12,Sc1cccc2c1[N]C(Cc1ccccc1)=C2 + [H],386
aminomethyl,NCc1cccc2cc(Cc3ccccc3)[nH]c12,NCc1cccc2c1[N]C(Cc1ccccc1)=C2 + [H],390
hydroxymethyl,OCc1cccc2cc(Cc3ccccc3)[nH]c12,OCc1cccc2c1[N]C(Cc1ccccc1)=C2 + [H],391
methoxy,COc1cccc2cc(Cc3ccccc3)[nH]c12,COc1cccc2c1[N]C(Cc1ccccc1)=C2 + [H],392
fluoro,Fc1cccc2cc(Cc3ccccc3)[nH]c12,Fc1cccc2c1[N]C(Cc1ccccc1)=C2 + [H],387
methylthio,CSc1cccc2cc(Cc3ccccc3)[nH]c12,CSc1cccc2c1[N]C(Cc1ccccc1)=C2 + [H],389
chloro,Clc1cccc2cc(Cc3ccccc3)[nH]c12,Clc1cccc2c1[N]C(Cc1ccccc1)=C2 + [H],392
H,c1ccc(Cc2cc3ccccc3[nH]2)cc1,C1=C(Cc2ccccc2)[N]c2ccccc21 + [H],382
amino,Nc1cccc2cc(Cc3ccccc3)[nH]c12,Nc1cccc2c1[N]C(Cc1ccccc1)=C2 + [H],362
ethynyl,C#Cc1cccc2cc(Cc3ccccc3)[nH]c12,C#Cc1cccc2c1[N]C(Cc1ccccc1)=C2 + [H],394
methyl,Cc1cccc2cc(Cc3ccccc3)[nH]c12,Cc1cccc2c1[N]C(Cc1ccccc1)=C2 + [H],380
formyl,O=Cc1cccc2cc(Cc3ccccc3)[nH]c12,O=Cc1cccc2c1[N]C(Cc1ccccc1)=C2 + [H],405
bromo,Brc1cccc2cc(Cc3ccccc3)[nH]c12,Brc1cccc2c1[N]C(Cc1ccccc1)=C2 + [H],393
vinyl,C=Cc1cccc2cc(Cc3ccccc3)[nH]c12,C=Cc1cccc2c1[N]C(Cc1ccccc1)=C2 + [H],379

Loss of hydrogen from the alcohol:

substituent,molecule,product,reaction enthalpy (kJ/mol)
aminomethyl,NCCC(F)CO,NCCC(F)C=O + [H][H],82
methoxycarbonyl,COC(=O)CC(F)CO,COC(=O)CC(F)C=O + [H][H],88
dihydroxyboryl,OCC(F)CB(O)O,O=CC(F)CB(O)O + [H][H],81
H,CC(F)CO,CC(F)C=O + [H][H],89
tert-butyl,CC(C)(C)CC(F)CO,CC(C)(C)CC(F)C=O + [H][H],86
trifluoromethyl,OCC(F)CC(F)(F)F,O=CC(F)CC(F)(F)F + [H][H],90
hydroxy,OCC(F)CO,O=CC(F)CO + [H][H],88
methoxy,COCC(F)CO,COCC(F)C=O + [H][H],88